**Enthalpies of isomers (computed, gas phase, 298.15 K)**

C12H12N2O3 (±1.1 kJ/mol):

isomer: enthalpy above the lowest of these (kJ/mol)
- O=C1N[C@H](C2CC2)[C@H]1c1ccc([N+](=O)[O-])cc1: 0
- O=C1N[C@H](C2CC2)[C@@H]1c1ccc([N+](=O)[O-])cc1: 0

C7H15NO2 (±0.8 kJ/mol):

- CN[C@H]1CCO[C@H](O)CC1: 0
- CN[C@H]1CCO[C@@H](O)CC1: 11

C4H11NO3S (±1.7 kJ/mol):

- CN(C)COS(C)(=O)=O: 0
- CS(=O)(=O)CNCCO: 13
- CCNS(=O)(=O)COC: 29
- CS(=O)(=O)COCCN: 33
- COCNCS(C)(=O)=O: 42

C10H14N3P (±1 kJ/mol):

- CP(C)[C@@H]1C[C@@H](C#Cn2cnnc2)C1: 0
- CP(C)[C@@H]1C[C@H](C#Cn2cnnc2)C1: 0